# Cube of single atoms of Ca and F, Ca9F10, computed

Start (Å):
F (0.02, -0.02, -0.06); Ca (2.41, -0.08, -0.04); F (4.68, 0.06, -0.21); Ca (4.95, 2.19, 0.00); F (4.89, 4.46, 0.00); Ca (3.08, 5.01, 0.08); F (0.73, 5.02, 0.04); Ca (0.05, 3.31, 0.05); F (0.01, -0.13, 3.62); Ca (3.42, -0.06, 5.09); F (5.06, 0.84, 4.98); Ca (5.02, 3.16, 4.96); F (4.45, 5.04, 4.99); Ca (2.06, 4.96, 5.05); F (-0.04, 4.85, 5.01); Ca (-0.01, 2.36, 5.02); F (5.00, 0.06, 2.49); Ca (4.98, 5.09, 2.47); F (-0.00, 4.95, 2.45)

Relaxed: Ca9F10
Energy released: 15.4 eV, ±2%

Relaxed positions (Å):
F 0.74 0.68 -0.13
Ca 2.75 0.17 0.45
F 4.77 0.63 -0.07
Ca 5.17 2.65 0.54
F 4.86 4.89 0.45
Ca 2.62 5.20 0.46
F 0.62 4.68 -0.10
Ca 0.25 2.67 0.54
F 0.74 0.70 4.92
Ca 2.74 0.28 4.26
F 4.73 0.70 4.93
Ca 5.19 2.73 4.43
F 4.82 4.96 4.42
Ca 2.57 5.21 4.34
F 0.56 4.73 4.92
Ca 0.17 2.70 4.35
F 2.67 -0.75 2.38
Ca 5.55 5.66 2.43
F -0.76 2.58 2.43

---

# Ladder of single atoms of Al, Cl and H, Al5H6Cl5

Start (Å):
H -0.05 1.63 -0.06
Al 0.02 3.23 0.04
Cl -0.04 4.82 -0.01
H -0.03 6.39 0.04
Al 0.09 7.91 0.01
Cl 0.06 9.61 0.09
H 3.37 0.08 -0.00
Al 3.33 1.59 0.01
Cl 3.48 3.23 0.09
H 3.32 4.79 0.04
Al 3.48 6.41 -0.01
Cl 3.38 8.04 0.10
H 3.35 9.67 -0.01
Al 1.71 1.81 -0.07
Cl 1.63 4.94 0.02
H 1.72 8.07 -0.02

Relaxed: Al5H5Cl5 and H
Energy released: 48.6 eV, ±2%

Heated to 2200 K, 1.5 ps at each temperature: Al2H2Cl2, AlH2Cl, AlCl2, AlH and H

---

# Ladder of single atoms of Br and K, K8Br8

Start (Å):
K (-0.06, 2.62, 0.02); Br (-0.02, 5.44, -0.08); K (-0.05, 8.06, -0.14); Br (-0.01, 10.74, 0.03); K (0.05, 13.55, 0.05); Br (0.00, 16.20, -0.02); K (5.60, 0.11, -0.03); Br (5.73, 2.58, -0.02); K (5.62, 5.44, -0.00); Br (5.72, 8.08, -0.01); K (5.72, 10.79, 0.10); Br (5.58, 13.50, -0.05); K (5.75, 16.21, 0.11); Br (2.85, 2.97, 0.12); K (2.84, 8.57, -0.00); Br (2.78, 13.74, -0.00)

Relaxed: K8Br8
Energy released: 235 kcal/mol, ±2%

Relaxed positions (Å):
K 1.98 4.90 -0.08
Br -0.69 6.44 -0.16
K -3.12 8.24 -0.26
Br -1.66 10.84 -0.05
K 0.02 13.52 0.14
Br 1.62 16.06 -0.12
K 6.75 1.10 -0.02
Br 8.65 3.38 -0.10
K 6.24 5.24 -0.04
Br 3.91 7.42 -0.01
K 5.35 10.33 0.14
Br 6.88 12.90 -0.03
K 4.28 14.54 0.09
Br 4.22 2.80 0.01
K 1.05 9.13 0.08
Br 2.62 11.76 0.46

---

# Spider of single atoms of F and Li, Li19F19

Start (Å):
Li (1.21, 1.63, -0.03); F (-0.52, 1.93, 0.03); Li (-1.81, 0.85, -0.05); F (-1.74, -0.88, 0.09); Li (-0.44, -1.92, -0.03); F (1.27, -1.61, -0.09); Li (3.73, 1.37, 0.95); F (5.38, 2.17, 1.72); Li (6.61, 2.84, 0.25); F (7.89, 3.22, -1.48); Li (1.57, 3.77, 0.88); F (2.12, 5.28, 1.68); Li (2.64, 6.44, 0.05); F (3.24, 7.82, -1.42); Li (-1.59, 3.72, 0.96); F (-2.17, 5.41, 1.65); Li (-2.69, 6.52, 0.06); F (-3.29, 7.79, -1.44); Li (-3.67, 1.52, 0.98); F (-5.28, 2.12, 1.61); Li (-6.42, 2.62, 0.20); F (-7.87, 3.23, -1.41); Li (-3.67, -1.52, 0.89); F (-5.35, -2.28, 1.65); Li (-6.43, -2.79, 0.10); F (-7.81, -3.29, -1.44); Li (-1.65, -3.79, 0.94); F (-2.28, -5.31, 1.65); Li (-2.65, -6.65, 0.13); F (-3.28, -7.92, -1.37); Li (1.58, -3.79, 0.92); F (2.19, -5.38, 1.65); Li (2.75, -6.48, 0.23); F (3.33, -7.70, -1.42); Li (3.71, -1.49, 0.93); F (5.33, -2.25, 1.62); Li (6.57, -2.55, 0.16); F (7.70, -3.09, -1.45)

Relaxed: Li19F19
Energy released: 1101 kcal/mol, ±2%

---

# Spring of single atoms of C and N, C12N12

Start (Å):
C (1.55, 1.12, 0.24); N (0.49, 1.77, 0.30); C (-0.64, 1.73, 0.75); N (-1.55, 0.98, 0.98); C (-1.89, -0.14, 1.29); N (-1.36, -1.31, 1.51); C (-0.30, -1.85, 1.78); N (0.79, -1.72, 2.08); C (1.75, -0.93, 2.34); N (2.02, 0.31, 2.56); C (1.21, 1.47, 2.99); N (0.24, 1.93, 3.17); C (-1.03, 1.73, 3.31); N (-1.81, 0.81, 3.70); C (-1.73, -0.56, 3.86); N (-1.28, -1.52, 4.06); C (-0.04, -1.98, 4.45); N (1.15, -1.53, 4.67); C (1.90, -0.54, 4.94); N (1.73, 0.70, 5.11); C (1.07, 1.57, 5.39); N (-0.19, 1.87, 5.73); C (-1.26, 1.46, 5.90); N (-1.92, 0.42, 6.11)

Relaxed: C7N7 and C5N5
Energy released: 20.0 eV, ±2%

Relaxed positions (Å):
C (-3.08, 3.65, -5.10); N (-2.69, 3.46, -4.00); C (-2.31, 3.48, -2.71); N (-1.81, 2.47, -2.15); C (-1.48, 1.50, -1.45); N (-0.33, 1.31, -0.77); C (0.12, 0.45, -0.06); N (0.86, -0.39, 0.47); C (0.92, -0.71, 1.75); N (1.03, -1.07, 2.85); C (-3.23, 2.37, 1.00); N (-2.57, 1.63, 1.65); C (-1.62, 0.74, 2.07); N (-1.78, 0.39, 3.32); C (-1.26, -0.32, 4.19); N (-0.94, -0.85, 5.21); C (-0.40, -1.90, 5.84); N (0.49, -1.66, 6.74); C (1.52, -1.70, 7.39); N (1.72, -1.74, 8.73); C (2.70, -1.76, 9.45); N (3.56, -1.96, 10.29); C (4.36, -1.12, 10.94); N (5.09, -0.47, 11.56)

Heated to 2200 K, 1.5 ps at each temperature: C5N4, C3N4 and 2 C2N2

---

# Table of single atoms of C, H, N and O, C6H5N5O5

Start (Å):
C -2.74 -1.78 -0.09
O -0.07 -1.80 -0.00
H 1.05 -1.71 0.05
C 2.40 -1.79 -0.09
N 2.65 -0.81 0.01
O 2.59 0.57 -0.02
H 2.70 1.79 0.10
C 1.46 1.85 -0.08
N 0.12 1.66 0.10
O -1.07 1.74 0.06
H -2.41 1.71 0.02
C -2.75 0.75 -0.12
N -2.58 -0.52 0.06
O -2.60 -1.71 -1.24
H -2.56 -1.86 -2.59
C -2.65 1.78 -1.38
N -2.64 1.75 -2.61
O 2.56 -1.65 -1.31
H 2.49 -1.79 -2.62
C 2.71 1.66 -1.20
N 2.64 1.76 -2.54

Relaxed: C3H2N2O, C2HN2O, CHNO2 and HO
Energy released: 3552 kJ/mol, ±2%

Relaxed positions (Å):
C -1.71 -1.16 -0.44
O 0.76 -1.32 -3.26
H 0.77 -0.48 -2.75
C 2.41 -2.01 -0.68
N 2.63 -1.32 0.20
O 2.85 -0.50 1.12
H 2.24 1.76 1.52
C 1.43 2.02 0.87
N 0.57 2.91 1.24
O -0.43 3.37 0.74
H -2.14 1.99 -0.45
C -2.54 1.13 -0.96
N -2.01 -0.02 -0.81
O -0.74 -1.84 -1.06
H -0.67 -2.70 -0.64
C -3.66 1.31 -1.83
N -4.57 1.49 -2.52
O 2.14 -2.87 -1.61
H 1.65 -2.38 -2.33
C 1.25 1.37 -0.39
N 1.06 0.87 -1.41